Torsional energies of CC=C=CS(C)(=O)=O (computed, isolated molecules, the rest relaxed at each angle, atoms numbered as in the SMILES, hydrogens last, ±0.4 kJ/mol)

C3-C4-S5-C6 angle (degrees),relative energy (kJ/mol)
-120,0.8
-60,4.1
0,3.8
60,4.1
120,0.8
180,13.8